Computed positions (Å) and forces (meV/Å, ±9), one bond to hydrogen stretched or pressed. Atoms in the order of the SMILES, hydrogens last

molecule	bond	relaxed length (Å)	length (Å)	force on H, away from its neighbour (meV/Å)	energy above the relaxed shape (meV)
OCC[C@@H](O)[C@H](O)C[C@@H]1CO1	C2–H13	1.090	1.416	-4354	967
CC(=O)Nc1cc(=O)[nH]c(=O)[nH]1	N12–H19	1.013	0.891	7880	419

OCC[C@@H](O)[C@H](O)C[C@@H]1CO1

atom	x (Å)	y (Å)	z (Å)	Fx (meV/Å)	Fy (meV/Å)	Fz (meV/Å)
O1	0.364	-2.570	2.187	-528	1	-90
C2	-0.975	-2.135	2.009	-1545	-2598	-1536
C3	-1.060	-0.846	1.202	-184	-314	-199
C4	-0.274	-0.934	-0.094	16	-50	-36
O5	-0.519	-2.207	-0.677	35	42	-32
C6	-0.652	0.145	-1.099	-20	3	-17
O7	0.012	-0.119	-2.331	-27	-11	3
C8	-0.376	1.568	-0.623	2	22	-13
C9	1.046	1.770	-0.179	23	17	-15
C10	1.883	2.829	-0.738	-28	-17	-7
O11	2.049	1.474	-1.175	-12	3	12
H12	0.641	-2.945	1.348	13	25	-53
H13	-1.741	-3.143	1.375	2273	3132	1999
H14	-1.381	-1.975	3.006	-139	-237	-117
H15	-2.112	-0.638	0.987	29	-7	13
H16	-0.668	-0.019	1.797	26	-31	64
H17	0.797	-0.845	0.126	-2	5	1
H18	-0.212	-2.136	-1.588	6	10	-7
H19	-1.719	0.038	-1.312	15	0	0
H20	0.886	0.285	-2.276	22	12	-2
H21	-0.601	2.243	-1.451	-2	-11	15
H22	-1.045	1.821	0.201	2	2	2
H23	1.311	1.393	0.802	5	-7	5
H24	1.457	3.495	-1.478	2	2	-4
H25	2.715	3.217	-0.167	14	6	16

CC(=O)Nc1cc(=O)[nH]c(=O)[nH]1

atom	x (Å)	y (Å)	z (Å)	Fx (meV/Å)	Fy (meV/Å)	Fz (meV/Å)
C1	-0.475	-2.487	2.308	-9	-25	-34
C2	0.031	-1.208	1.697	81	28	163
O3	0.722	-0.422	2.314	-60	-34	-111
N4	-0.378	-0.996	0.399	-10	55	-122
C5	-0.105	0.098	-0.418	-71	-84	-45
C6	-0.583	0.161	-1.683	16	-1	37
C7	-0.275	1.308	-2.504	-8	9	-52
O8	-0.641	1.480	-3.649	11	-3	43
N9	0.518	2.268	-1.866	1	-6	24
C10	1.013	2.231	-0.584	22	72	-33
O11	1.692	3.105	-0.100	-29	-49	-14
N12	0.663	1.091	0.117	-2568	704	-7272
H13	-1.342	-2.253	2.924	-8	-3	4
H14	-0.761	-3.228	1.565	2	4	18
H15	0.300	-2.889	2.951	-5	4	1
H16	-0.939	-1.709	-0.030	-6	-4	3
H17	-1.190	-0.623	-2.104	-3	-7	-3
H18	0.755	3.086	-2.405	4	8	-2
H19	0.953	1.000	0.955	2640	-669	7396